## Electron affinities of radicals (calculated, isolated molecules, 298.15 K, ±2 kJ/mol)

{"radical": "CC[N]C(=O)c1cccc(C=O)c1", "anion": "CC[N-]C(=O)c1cccc(C=O)c1", "electron_affinity_kj_per_mol": 310}
{"radical": "CC[N]C(=O)c1cccc(CC)c1", "anion": "CC[N-]C(=O)c1cccc(CC)c1", "electron_affinity_kj_per_mol": 276}
{"radical": "CC[N]C(=O)c1cccc(CN)c1", "anion": "CC[N-]C(=O)c1cccc(CN)c1", "electron_affinity_kj_per_mol": 286}
{"radical": "CCNC(=O)c1cccc(C[NH])c1", "anion": "CCNC(=O)c1cccc(C[NH-])c1", "electron_affinity_kj_per_mol": 130}
{"radical": "CC[N]C(=O)c1cccc(CO)c1", "anion": "CC[N-]C(=O)c1cccc(CO)c1", "electron_affinity_kj_per_mol": 292}
{"radical": "CCNC(=O)c1cccc(C[O])c1", "anion": "CCNC(=O)c1cccc(C[O-])c1", "electron_affinity_kj_per_mol": 238}
{"radical": "CC[N]C(=O)c1cccc(Cl)c1", "anion": "CC[N-]C(=O)c1cccc(Cl)c1", "electron_affinity_kj_per_mol": 298}
{"radical": "CC[N]C(=O)c1cccc(F)c1", "anion": "CC[N-]C(=O)c1cccc(F)c1", "electron_affinity_kj_per_mol": 294}
{"radical": "CC[N]C(=O)c1cccc(NC(C)=O)c1", "anion": "CC[N-]C(=O)c1cccc(NC(C)=O)c1", "electron_affinity_kj_per_mol": 293}
{"radical": "CCNC(=O)c1cccc([N]C(C)=O)c1", "anion": "CCNC(=O)c1cccc([N-]C(C)=O)c1", "electron_affinity_kj_per_mol": 286}
{"radical": "[CH2]C(=O)Nc1cccc(C(=O)NCC)c1", "anion": "[CH2-]C(=O)Nc1cccc(C(=O)NCC)c1", "electron_affinity_kj_per_mol": 211}
{"radical": "CC[N]C(=O)c1cccc(O)c1", "anion": "CC[N-]C(=O)c1cccc(O)c1", "electron_affinity_kj_per_mol": 285}
{"radical": "CCNC(=O)c1cccc([O])c1", "anion": "CCNC(=O)c1cccc([O-])c1", "electron_affinity_kj_per_mol": 248}
{"radical": "CC[N]C(=O)c1cccc(OC(C)=O)c1", "anion": "CC[N-]C(=O)c1cccc(OC(C)=O)c1", "electron_affinity_kj_per_mol": 294}
{"radical": "[CH2]C(=O)Oc1cccc(C(=O)NCC)c1", "anion": "[CH2-]C(=O)Oc1cccc(C(=O)NCC)c1", "electron_affinity_kj_per_mol": 235}
{"radical": "CC[N]C(=O)c1cccc([N+](=O)[O-])c1", "anion": "CC[N-]C(=O)c1cccc([N+](=O)[O-])c1", "electron_affinity_kj_per_mol": 320}
{"radical": "CCc1cccc(C(=O)[N]CC#N)c1", "anion": "CCc1cccc(C(=O)[N-]CC#N)c1", "electron_affinity_kj_per_mol": 346}
{"radical": "CCc1cccc(C(=O)N[CH]C#N)c1", "anion": "CCc1cccc(C(=O)N[CH-]C#N)c1", "electron_affinity_kj_per_mol": 168}
{"radical": "CCc1cccc(C(=O)[N]CC(=O)O)c1", "anion": "CCc1cccc(C(=O)[N-]CC(=O)O)c1", "electron_affinity_kj_per_mol": 368}
{"radical": "CCc1cccc(C(=O)N[CH]C(=O)O)c1", "anion": "CCc1cccc(C(=O)N[CH-]C(=O)O)c1", "electron_affinity_kj_per_mol": 181}
{"radical": "CCc1cccc(C(=O)NCC([O])=O)c1", "anion": "CCc1cccc(C(=O)NCC(=O)[O-])c1", "electron_affinity_kj_per_mol": 397}